Calculated positions (Å) and forces (eV/Å, ±0.009), distorted molecules. Atoms in the order of the SMILES, hydrogens last

C#CC[C@H]1CNC1=O:

Energy above the relaxed shape: 0.176 eV

Positions:
C1 0.627 -3.065 0.186
C2 0.862 -1.908 -0.056
C3 1.093 -0.494 -0.342
C4 -0.213 0.256 -0.552
C5 -1.080 0.506 0.706
N6 -0.857 1.938 0.490
C7 -0.065 1.788 -0.614
O8 0.523 2.566 -1.318
H9 0.436 -4.088 0.397
H10 1.644 -0.041 0.485
H11 1.715 -0.390 -1.231
H12 -0.770 -0.150 -1.394
H13 -0.647 0.123 1.629
H14 -2.121 0.201 0.622
H15 -1.123 2.693 0.954

Forces:
C1 -0.003 -0.018 0.010
C2 0.002 0.000 -0.001
C3 -0.007 0.003 0.002
C4 0.056 -0.012 -0.011
C5 -0.010 0.046 -0.048
N6 1.345 -3.815 -2.337
C7 -0.017 -0.099 0.004
O8 -0.010 0.001 0.011
H9 0.003 0.011 -0.006
H10 -0.002 -0.002 -0.007
H11 0.002 -0.001 -0.009
H12 -0.003 -0.013 -0.016
H13 0.003 0.005 -0.004
H14 0.022 0.011 0.002
H15 -1.380 3.882 2.409

CC(C)(C)/C=N/Cc1ccccc1:

Energy above the relaxed shape: 0.159 eV

Positions:
C1 1.487 2.554 -2.317
C2 0.346 1.932 -1.510
C3 -0.067 2.860 -0.377
C4 -0.844 1.670 -2.438
C5 0.817 0.602 -0.987
N6 0.854 0.307 0.244
C7 1.308 -1.033 0.590
C8 0.230 -1.782 1.329
C9 -0.163 -3.051 0.915
C10 -1.151 -3.749 1.607
C11 -1.755 -3.177 2.719
C12 -1.372 -1.904 3.133
C13 -0.386 -1.211 2.444
H14 2.346 2.764 -1.679
H15 1.811 1.890 -3.120
H16 1.158 3.492 -2.768
H17 -0.869 2.419 0.214
H18 -0.413 3.810 -0.787
H19 0.769 3.051 0.294
H20 -1.758 1.183 -1.833
H21 -1.184 2.605 -2.883
H22 -0.569 0.991 -3.247
H23 1.128 -0.121 -1.757
H24 2.180 -0.924 1.237
H25 1.614 -1.604 -0.295
H26 0.302 -3.497 0.046
H27 -1.446 -4.734 1.275
H28 -2.523 -3.715 3.256
H29 -1.842 -1.454 3.996
H30 -0.094 -0.219 2.756

Forces:
C1 0.010 0.023 -0.054
C2 -0.115 -0.043 0.093
C3 -0.005 0.002 0.003
C4 -1.749 -0.977 1.202
C5 0.006 0.002 -0.019
N6 0.005 -0.001 0.027
C7 -0.037 0.011 -0.026
C8 0.009 -0.006 0.013
C9 -0.021 0.017 0.010
C10 0.020 0.033 0.025
C11 0.005 0.008 -0.023
C12 -0.001 -0.028 0.002
C13 -0.003 -0.031 -0.024
H14 -0.018 -0.006 0.002
H15 -0.003 0.001 0.006
H16 0.007 -0.012 0.008
H17 0.004 -0.001 -0.016
H18 0.002 -0.005 0.001
H19 0.016 0.006 0.006
H20 2.000 1.069 -1.338
H21 -0.085 -0.013 0.043
H22 -0.072 -0.041 0.051
H23 0.002 -0.006 -0.002
H24 0.023 0.004 0.014
H25 0.004 -0.009 -0.006
H26 0.009 -0.005 -0.008
H27 -0.010 -0.026 -0.009
H28 -0.006 -0.001 0.006
H29 -0.007 0.009 0.008
H30 0.008 0.029 0.008

[N-]=[N+]=C/C=C\C(N)=O:

Energy above the relaxed shape: 0.288 eV

Positions:
N1 2.843 2.614 -1.516
N2 2.094 1.743 -1.222
C3 1.289 0.812 -0.884
C4 0.350 1.088 0.131
C5 -0.597 0.258 0.569
C6 -0.696 -1.145 0.152
N7 -1.728 -1.846 0.748
O8 0.004 -1.658 -0.661
H9 1.411 -0.140 -1.353
H10 0.314 2.080 0.498
H11 -1.322 0.561 1.361
H12 -2.292 -1.492 1.498
H13 -1.822 -2.834 0.526

Forces:
N1 -2.786 -3.209 1.016
N2 3.895 4.365 -1.489
C3 -0.176 -0.878 0.084
C4 -0.695 0.015 -0.132
C5 -1.154 -0.521 1.444
C6 -2.058 0.567 1.634
N7 0.076 -0.546 -0.174
O8 1.600 -1.185 -1.746
H9 -0.032 -0.292 -0.165
H10 0.209 0.869 0.342
H11 0.795 0.039 -0.798
H12 0.163 0.168 -0.077
H13 0.162 0.611 0.062